**Conformers (calculated, gas phase, atoms numbered as in the SMILES, hydrogens last, ±0.4 kJ/mol)**

CC(=O)C[C@H]1CC[C@H]1[C@@H](CCc1cncc2nncnc12)[N+](=O)[O-]

{"conformer": "1", "shape": "C1-C2-C4-C5 175°; C2-C4-C5-C6 -178°; C7-C8-C9-C10 -85°; C8-C9-C10-C11 -157°; C9-C10-C11-C12 -53°", "delta_e_kj_per_mol": 0.0}
{"conformer": "2", "shape": "C1-C2-C4-C5 -116°; C2-C4-C5-C6 87°; C7-C8-C9-C10 178°; C8-C9-C10-C11 -171°; C9-C10-C11-C12 58°", "delta_e_kj_per_mol": 0.1}
{"conformer": "3", "shape": "C1-C2-C4-C5 176°; C2-C4-C5-C6 -177°; C7-C8-C9-C10 -85°; C8-C9-C10-C11 -168°; C9-C10-C11-C12 -65°", "delta_e_kj_per_mol": 1.5}
{"conformer": "4", "shape": "C1-C2-C4-C5 82°; C2-C4-C5-C6 -48°; C7-C8-C9-C10 176°; C8-C9-C10-C11 -176°; C9-C10-C11-C12 56°", "delta_e_kj_per_mol": 3.4}
{"conformer": "5", "shape": "C1-C2-C4-C5 -177°; C2-C4-C5-C6 74°; C7-C8-C9-C10 -62°; C8-C9-C10-C11 -178°; C9-C10-C11-C12 61°", "delta_e_kj_per_mol": 6.0}

CC(=O)C[C@H]1CC[C@@H]1[C@@H](CCc1cncc2nncnc12)[N+](=O)[O-]

{"conformer": "1", "shape": "C1-C2-C4-C5 -158°; C2-C4-C5-C6 -63°; C7-C8-C9-C10 78°; C8-C9-C10-C11 -179°; C9-C10-C11-C12 64°", "delta_e_kj_per_mol": 0.0}
{"conformer": "2", "shape": "C1-C2-C4-C5 108°; C2-C4-C5-C6 -48°; C7-C8-C9-C10 -166°; C8-C9-C10-C11 -62°; C9-C10-C11-C12 -52°", "delta_e_kj_per_mol": 5.5}
{"conformer": "3", "shape": "C1-C2-C4-C5 162°; C2-C4-C5-C6 174°; C7-C8-C9-C10 54°; C8-C9-C10-C11 57°; C9-C10-C11-C12 180°", "delta_e_kj_per_mol": 8.0}
{"conformer": "4", "shape": "C1-C2-C4-C5 -168°; C2-C4-C5-C6 179°; C7-C8-C9-C10 -28°; C8-C9-C10-C11 -73°; C9-C10-C11-C12 -59°", "delta_e_kj_per_mol": 10.7}

CC(=O)Oc1ccc(Br)c([N+](=O)[O-])c1

{"conformer": "1", "shape": "C1-C2-O4-C5 179°; C2-O4-C5-C6 -54°; C8-C10-N11-O12 -43°", "delta_e_kj_per_mol": 0.0}
{"conformer": "2", "shape": "C1-C2-O4-C5 -179°; C2-O4-C5-C6 -127°; C8-C10-N11-O12 -135°", "delta_e_kj_per_mol": 0.4}
{"conformer": "3", "shape": "C1-C2-O4-C5 2°; C2-O4-C5-C6 -99°; C8-C10-N11-O12 -46°", "delta_e_kj_per_mol": 20.3}

COC(=O)c1nc2ccc(OC(C)=O)cc2[nH]1

{"conformer": "1", "shape": "C1-O2-C3-O4 0°; O2-C3-C5-N6 0°; C9-C10-O11-C12 128°; C10-O11-C12-C13 -179°", "delta_e_kj_per_mol": 0.0}
{"conformer": "2", "shape": "C1-O2-C3-O4 0°; O2-C3-C5-N6 -180°; C9-C10-O11-C12 131°; C10-O11-C12-C13 -179°", "delta_e_kj_per_mol": 8.2}
{"conformer": "3", "shape": "C1-O2-C3-O4 0°; O2-C3-C5-N6 -179°; C9-C10-O11-C12 75°; C10-O11-C12-C13 -179°", "delta_e_kj_per_mol": 9.2}
{"conformer": "4", "shape": "C1-O2-C3-O4 0°; O2-C3-C5-N6 0°; C9-C10-O11-C12 -88°; C10-O11-C12-C13 -1°", "delta_e_kj_per_mol": 16.1}

CS(=O)(=O)c1ccc(-c2ccccc2)nc1

{"conformer": "1", "shape": "C1-S2-C5-C6 -92°; C7-C8-C9-C10 26°", "delta_e_kj_per_mol": 0.0}
{"conformer": "2", "shape": "C1-S2-C5-C6 94°; C7-C8-C9-C10 -159°", "delta_e_kj_per_mol": 0.4}

CC(=O)c1ccc(C=O)cc1CO

{"conformer": "1", "shape": "C1-C2-C4-C5 -24°; C6-C7-C8-O9 0°; C10-C11-C12-O13 -102°; C11-C12-O13-H23 -73°; hydrogen bond O13-H···O3 1.99 Å", "delta_e_kj_per_mol": 0.0}
{"conformer": "2", "shape": "C1-C2-C4-C5 -24°; C6-C7-C8-O9 179°; C10-C11-C12-O13 -103°; C11-C12-O13-H23 -73°; hydrogen bond O13-H···O3 1.98 Å", "delta_e_kj_per_mol": 1.6}
{"conformer": "3", "shape": "C1-C2-C4-C5 2°; C6-C7-C8-O9 0°; C10-C11-C12-O13 -1°; C11-C12-O13-H23 -180°", "delta_e_kj_per_mol": 7.0}
{"conformer": "4", "shape": "C1-C2-C4-C5 -13°; C6-C7-C8-O9 1°; C10-C11-C12-O13 9°; C11-C12-O13-H23 80°", "delta_e_kj_per_mol": 9.7}